Calculated conformers (gas phase, atoms numbered as in the SMILES, hydrogens last, ±0.1 kcal/mol)

**N[C@H](O)[C@H](O)CCO**

conformer,shape,relative energy (kcal/mol)
1,H9-N1-C2-O3 51°; N1-C2-O3-H12 163°; N1-C2-C4-O5 -63°; C2-C4-O5-H14 42°; C2-C4-C6-C7 51°; hydrogen bond O3-H···O8 2.04 Å; hydrogen bond O5-H···N1 2.27 Å,0.00
2,H9-N1-C2-O3 -62°; N1-C2-O3-H12 -54°; N1-C2-C4-O5 174°; C2-C4-O5-H14 -28°; C2-C4-C6-C7 66°; hydrogen bond O3-H···O8 1.89 Å; hydrogen bond O5-H···O3 2.07 Å,0.73
3,H9-N1-C2-O3 55°; N1-C2-O3-H12 -171°; N1-C2-C4-O5 173°; C2-C4-O5-H14 176°; C2-C4-C6-C7 60°; hydrogen bond O3-H···O5 2.12 Å; hydrogen bond O8-H···O3 1.88 Å,0.81
4,H9-N1-C2-O3 -156°; N1-C2-O3-H12 34°; N1-C2-C4-O5 58°; C2-C4-O5-H14 54°; C2-C4-C6-C7 180°; hydrogen bond O8-H···O5 2.01 Å,0.82
5,H9-N1-C2-O3 49°; N1-C2-O3-H12 172°; N1-C2-C4-O5 -57°; C2-C4-O5-H14 41°; C2-C4-C6-C7 175°; hydrogen bond O5-H···N1 2.19 Å; hydrogen bond O8-H···O5 1.98 Å,1.25

**N[C@H](O)[C@@H](O)CCO**

conformer,shape,relative energy (kcal/mol)
1,H9-N1-C2-O3 -47°; N1-C2-O3-H12 -73°; N1-C2-C4-O5 59°; C2-C4-O5-H14 -49°; C2-C4-C6-C7 -179°; hydrogen bond O5-H···N1 2.22 Å; hydrogen bond O8-H···O5 2.00 Å,0.00
2,H9-N1-C2-O3 66°; N1-C2-O3-H12 166°; N1-C2-C4-O5 74°; C2-C4-O5-H14 34°; C2-C4-C6-C7 -68°; hydrogen bond O3-H···O8 1.84 Å; hydrogen bond O5-H···O3 2.08 Å,0.15
3,H9-N1-C2-O3 -154°; N1-C2-O3-H12 32°; N1-C2-C4-O5 58°; C2-C4-O5-H14 53°; C2-C4-C6-C7 175°; hydrogen bond O8-H···O5 2.02 Å,0.30
4,H9-N1-C2-O3 49°; N1-C2-O3-H12 72°; N1-C2-C4-O5 -71°; C2-C4-O5-H14 56°; C2-C4-C6-C7 60°; hydrogen bond O8-H···O3 1.89 Å,0.60
5,H9-N1-C2-O3 67°; N1-C2-O3-H12 -76°; N1-C2-C4-O5 74°; C2-C4-O5-H14 -177°; C2-C4-C6-C7 -59°; hydrogen bond O3-H···O5 2.14 Å; hydrogen bond O8-H···O3 1.89 Å,0.65

**C=Cc1ccc2cc(Cc3ccccc3)oc2c1**

conformer,shape,relative energy (kcal/mol)
1,C1-C2-C3-C4 171°; C7-C8-C9-C10 -1°; C8-C9-C10-C11 92°,0.00
2,C1-C2-C3-C4 0°; C7-C8-C9-C10 -114°; C8-C9-C10-C11 -130°,0.58
3,C1-C2-C3-C4 -2°; C7-C8-C9-C10 114°; C8-C9-C10-C11 106°,0.62
4,C1-C2-C3-C4 177°; C7-C8-C9-C10 113°; C8-C9-C10-C11 -78°,0.69
5,C1-C2-C3-C4 -176°; C7-C8-C9-C10 -109°; C8-C9-C10-C11 68°,0.70

**COc1ccc([C@H]2CC=CC(=O)C2)cc1**

conformer,shape,relative energy (kcal/mol)
1,C1-O2-C3-C4 -180°; C5-C6-C7-C8 -64°,0.00
2,C1-O2-C3-C4 -1°; C5-C6-C7-C8 -74°,0.22
3,C1-O2-C3-C4 2°; C5-C6-C7-C8 -113°,1.05
4,C1-O2-C3-C4 180°; C5-C6-C7-C8 -114°,1.45

**Cc1cc(N)c(CCBr)c(CCO)c1[Si](C)(C)C**

conformer,shape,relative energy (kcal/mol)
1,C3-C4-N5-H23 -138°; C4-C6-C7-C8 -103°; C6-C7-C8-Br9 59°; C6-C10-C11-C12 -106°; C10-C11-C12-O13 62°,0.00
2,C3-C4-N5-H23 -152°; C4-C6-C7-C8 -86°; C6-C7-C8-Br9 175°; C6-C10-C11-C12 82°; C10-C11-C12-O13 176°,1.08
3,C3-C4-N5-H23 -20°; C4-C6-C7-C8 80°; C6-C7-C8-Br9 -177°; C6-C10-C11-C12 -80°; C10-C11-C12-O13 -172°,1.39
4,C3-C4-N5-H23 -141°; C4-C6-C7-C8 -102°; C6-C7-C8-Br9 66°; C6-C10-C11-C12 100°; C10-C11-C12-O13 -71°,1.84
5,C3-C4-N5-H23 -20°; C4-C6-C7-C8 -87°; C6-C7-C8-Br9 174°; C6-C10-C11-C12 -110°; C10-C11-C12-O13 70°,2.14

**NNc1cnccc1/N=C/c1cncc(COc2cncnc2)n1**

conformer,shape,relative energy (kcal/mol)
1,H25-N1-N2-C3 33°; N1-N2-C3-C4 26°; C7-C8-N9-C10 43°; N9-C10-C11-C12 4°; C14-C15-C16-O17 -3°,0.00
2,H25-N1-N2-C3 148°; N1-N2-C3-C4 -27°; C7-C8-N9-C10 -40°; N9-C10-C11-C12 -3°; C14-C15-C16-O17 -30°,0.35
3,H25-N1-N2-C3 -92°; N1-N2-C3-C4 -28°; C7-C8-N9-C10 -38°; N9-C10-C11-C12 -4°; C14-C15-C16-O17 -41°,0.38
4,H25-N1-N2-C3 -92°; N1-N2-C3-C4 -28°; C7-C8-N9-C10 -39°; N9-C10-C11-C12 -2°; C14-C15-C16-O17 -1°,0.51
5,H25-N1-N2-C3 148°; N1-N2-C3-C4 -27°; C7-C8-N9-C10 -39°; N9-C10-C11-C12 -3°; C14-C15-C16-O17 88°,1.71